## Tautomers (computed, gas phase, 298.15 K, machine-learned potential, ±1.7 kJ/mol)

tautomer A: tautomer B, ΔH (A to B) (kJ/mol), ΔG (A to B) (kJ/mol), B at equilibrium (%)
C=CCC(C)C(C)=O: C=CCC(C)=C(C)O, 44, 45, <1
C=CCC(C)C(C)=O: C=CCC(C)C(=C)O, 48, 50, <1
C=CCC(C)C(N)=O: C=CCC(C)=C(N)O, 96, 98, <1
C=CCC(C)C(N)=O: C=CCC(C)C(=N)O, 51, 53, <1
C=CCC(C)[N+](=O)[O-]: C=CCC(C)=[N+]([O-])O, 49, 47, <1
CC(=O)C(C)CBr: C=C(O)C(C)CBr, 48, 51, <1
CC(=O)C(C)CBr: CC(O)=C(C)CBr, 39, 39, <1
CC(=O)C(C)CC(C)C: CC(O)=C(C)CC(C)C, 43, 43, <1
CC(=O)C(C)CC(C)C: C=C(O)C(C)CC(C)C, 46, 48, <1
CC(=O)C(C)CC1CC1: C=C(O)C(C)CC1CC1, 49, 51, <1
CC(=O)C(C)CC1CC1: CC(O)=C(C)CC1CC1, 50, 49, <1
CC(=O)C(C)CCN: C=C(O)C(C)CCN, 50, 55, <1
CC(=O)C(C)CCN: CC(O)=C(C)CCN, 36, 38, <1
CC(=O)C(C)CF: C=C(O)C(C)CF, 46, 50, <1
CC(=O)C(C)CF: CC(O)=C(C)CF, 42, 41, <1
CC(=O)C(C)CS: CC(O)=C(C)CS, 45, 45, <1
CC(=O)C(C)CS: C=C(O)C(C)CS, 49, 51, <1
CC(=O)C(C)C[N+](=O)[O-]: C=C(O)C(C)C=[N+]([O-])O, 94, 99, <1
CC(=O)C(C)C[N+](=O)[O-]: C=C(O)C(C)=C[NH+]([O-])O, 179, 187, <1
CC(=O)C(C)C[N+](=O)[O-]: CC(=O)C(C)=C[NH+]([O-])O, 138, 137, <1
CC(=O)C(C)C[N+](=O)[O-]: CC(O)=C(C)C[N+](=O)[O-], 38, 39, <1
CC(=O)CC(C)C(C)=O: C=C(O)CC(C)C(C)=O, 50, 55, <1
CC(=O)CC(C)C(C)=O: C=C(O)C(C)CC(C)=O, 52, 56, <1
CC(=O)CC(C)C(C)=O: C=C(O)CC(C)=C(C)O, 96, 100, <1
CC(=O)CC(C)C(C)=O: CC(=O)C(C)C=C(C)O, 39, 44, <1
CC(=O)CC(C)C1CC1: CC(O)=CC(C)C1CC1, 45, 48, <1
CC(=O)CC(C)C1CC1: C=C(O)CC(C)C1CC1, 49, 53, <1